**Conformers (computed, gas phase, atoms numbered as in the SMILES, hydrogens last, machine-learned potential, ±0.004 eV)**

**O=[N+]([O-])COC(=S)CC(F)(F)F**

conformer: shape | ΔE (eV)
1: O1-N2-C4-O5 5°; N2-C4-O5-C6 79°; C4-O5-C6-S7 0°; O5-C6-C8-C9 -78°; C6-C8-C9-F10 63° | 0.000
2: O1-N2-C4-O5 176°; N2-C4-O5-C6 -79°; C4-O5-C6-S7 0°; O5-C6-C8-C9 71°; C6-C8-C9-F10 53° | 0.002
3: O1-N2-C4-O5 -179°; N2-C4-O5-C6 78°; C4-O5-C6-S7 3°; O5-C6-C8-C9 77°; C6-C8-C9-F10 58° | 0.024
4: O1-N2-C4-O5 20°; N2-C4-O5-C6 -165°; C4-O5-C6-S7 0°; O5-C6-C8-C9 85°; C6-C8-C9-F10 -178° | 0.126

**S/C=C/C=C/Oc1ccccc1**

1: H13-S1-C2-C3 -1°; C2-C3-C4-C5 180°; C4-C5-O6-C7 -153°; C5-O6-C7-C8 28° | 0.000
2: H13-S1-C2-C3 148°; C2-C3-C4-C5 -179°; C4-C5-O6-C7 -149°; C5-O6-C7-C8 -154° | 0.002
3: H13-S1-C2-C3 0°; C2-C3-C4-C5 -180°; C4-C5-O6-C7 1°; C5-O6-C7-C8 -90° | 0.027
4: H13-S1-C2-C3 -5°; C2-C3-C4-C5 -37°; C4-C5-O6-C7 151°; C5-O6-C7-C8 154° | 0.107
5: H13-S1-C2-C3 6°; C2-C3-C4-C5 40°; C4-C5-O6-C7 2°; C5-O6-C7-C8 -91° | 0.149

**S/C=C/C=C\Oc1ccccc1**

1: H13-S1-C2-C3 -1°; C2-C3-C4-C5 178°; C4-C5-O6-C7 153°; C5-O6-C7-C8 154° | 0.000
2: H13-S1-C2-C3 158°; C2-C3-C4-C5 180°; C4-C5-O6-C7 153°; C5-O6-C7-C8 153° | 0.015
3: H13-S1-C2-C3 -169°; C2-C3-C4-C5 -179°; C4-C5-O6-C7 -149°; C5-O6-C7-C8 -154° | 0.017

**S/C=C\C=C/Oc1ccccc1**

1: H13-S1-C2-C3 -167°; C2-C3-C4-C5 -176°; C4-C5-O6-C7 -153°; C5-O6-C7-C8 -151° | 0.000
2: H13-S1-C2-C3 -166°; C2-C3-C4-C5 -174°; C4-C5-O6-C7 -157°; C5-O6-C7-C8 30° | 0.000
3: H13-S1-C2-C3 169°; C2-C3-C4-C5 179°; C4-C5-O6-C7 -151°; C5-O6-C7-C8 29° | 0.001
4: H13-S1-C2-C3 -8°; C2-C3-C4-C5 176°; C4-C5-O6-C7 152°; C5-O6-C7-C8 -30° | 0.025

**CC(C)(C)CC(=O)[C@@H](O)CN**

1: C1-C2-C5-C6 -66°; C2-C5-C6-O7 14°; C5-C6-C8-O9 -174°; C6-C8-O9-H24 -9°; C6-C8-C10-N11 -54°; hydrogen bond O9-H···O7 1.96 Å | 0.000
2: C1-C2-C5-C6 55°; C2-C5-C6-O7 68°; C5-C6-C8-O9 180°; C6-C8-O9-H24 -5°; C6-C8-C10-N11 -50°; hydrogen bond O9-H···O7 1.94 Å | 0.026
3: C1-C2-C5-C6 -68°; C2-C5-C6-O7 74°; C5-C6-C8-O9 167°; C6-C8-O9-H24 12°; C6-C8-C10-N11 177°; hydrogen bond O9-H···O7 2.00 Å | 0.061
4: C1-C2-C5-C6 55°; C2-C5-C6-O7 75°; C5-C6-C8-O9 167°; C6-C8-O9-H24 11°; C6-C8-C10-N11 -176°; hydrogen bond O9-H···O7 1.99 Å | 0.061

**C=C[C@@H](OC/C=C/C1CCC1)[Si](C)(C)C**

1: C1-C2-C3-O4 -13°; C2-C3-O4-C5 -84°; C3-O4-C5-C6 -75°; O4-C5-C6-C7 118°; C6-C7-C8-C9 10° | 0.000
2: C1-C2-C3-O4 136°; C2-C3-O4-C5 -66°; C3-O4-C5-C6 -68°; O4-C5-C6-C7 117°; C6-C7-C8-C9 126° | 0.002
3: C1-C2-C3-O4 137°; C2-C3-O4-C5 -70°; C3-O4-C5-C6 -79°; O4-C5-C6-C7 -10°; C6-C7-C8-C9 129° | 0.027
4: C1-C2-C3-O4 -17°; C2-C3-O4-C5 -76°; C3-O4-C5-C6 -81°; O4-C5-C6-C7 -11°; C6-C7-C8-C9 130° | 0.048